Reaction energies, calculated (gas phase, 298.15 K, machine-learned potential, ±0.03 eV)

reaction: type | ΔH (eV) | ΔG (eV)
- O=CCCO[N+](=O)[O-] + C#N (hydrogen cyanide) = N#CC(O)CCO[N+](=O)[O-]: addition of hydrogen cyanide to the carbonyl group | -0.586 | -0.113
- O=CCCO[N+](=O)[O-] + CO (methanol) = COC(O)CCO[N+](=O)[O-]: addition of methanol to the carbonyl group | -0.587 | -0.015
- O=CCCO[N+](=O)[O-] + C (methane) = CC=O (acetaldehyde) + CCO[N+](=O)[O-] (ethyl nitrate): exchange of groups with methane | 0.032 | -0.065
- O=CCCO[N+](=O)[O-] + [H][H] (hydrogen) = O=[N+]([O-])OCCCO: hydrogenation of the C=O bond | -0.797 | -0.429
- O=[N+]([O-])CCO[N+](=O)[O-] + 3 [H][H] (hydrogen) = NCCO[N+](=O)[O-] + 2 O (water): reduction of the nitro group with hydrogen | -4.622 | -4.484
- O=[N+]([O-])CCO[N+](=O)[O-] + ClCl (chlorine) = O=[N+]([O-])CC(Cl)O[N+](=O)[O-] + Cl (hydrogen chloride): chlorination of a saturated carbon | -1.195 | -1.178
- O=[N+]([O-])CCO[N+](=O)[O-] + C (methane) = CCO[N+](=O)[O-] (ethyl nitrate) + C[N+](=O)[O-] (nitromethane): exchange of groups with methane | 0.019 | -0.106
- O=[N+]([O-])CCO[N+](=O)[O-] + C (methane) = CC[N+](=O)[O-] + CO[N+](=O)[O-] (methyl nitrate): exchange of groups with methane | 0.060 | -0.046
- O=[N+]([O-])OCCB(O)O + C (methane) = CCB(O)O + CO[N+](=O)[O-] (methyl nitrate): exchange of groups with methane | 0.288 | 0.199
- O=[N+]([O-])OCCB(O)O + ClCl (chlorine) = O=[N+]([O-])OC(Cl)CB(O)O + Cl (hydrogen chloride): chlorination of a saturated carbon | -1.207 | -1.171
- O=[N+]([O-])OCCB(O)O + ClCl (chlorine) = O=[N+]([O-])OCC(Cl)B(O)O + Cl (hydrogen chloride): chlorination of a saturated carbon | -1.012 | -0.979
- O=[N+]([O-])OCCB(O)O + C (methane) = CB(O)O + CCO[N+](=O)[O-] (ethyl nitrate): exchange of groups with methane | 0.052 | -0.055
- O=[N+]([O-])OCCC1CC1 + [H][H] (hydrogen) = CC(C)CCO[N+](=O)[O-]: opening of the three-membered ring with hydrogen | -1.621 | -1.270
- O=[N+]([O-])OCCC1CC1 + C (methane) = CCC1CC1 (ethylcyclopropane) + CO[N+](=O)[O-] (methyl nitrate): exchange of groups with methane | 0.246 | 0.160
- O=[N+]([O-])OCCC1CC1 + C (methane) = CC1CC1 (methylcyclopropane) + CCO[N+](=O)[O-] (ethyl nitrate): exchange of groups with methane | 0.124 | 0.038
- O=[N+]([O-])OCCC1CC1 + ClCl (chlorine) = O=[N+]([O-])OC(Cl)CC1CC1 + Cl (hydrogen chloride): chlorination of a saturated carbon | -1.304 | -1.274